Relaxed molecules, computed positions (bohr). Atoms in the order of the SMILES, hydrogens last

| atom | x (bohr) | y (bohr) | z (bohr) |
| --- | --- | --- | --- |
| C1 | -6.586 | 1.209 | 3.158 |
| C2 | -5.877 | -0.753 | 2.245 |
| C3 | -4.957 | -3.127 | 1.154 |
| C4 | -2.429 | -3.886 | 2.206 |
| C5 | -0.216 | -3.717 | 0.999 |
| O6 | 2.029 | -4.387 | 2.087 |
| C7 | 0.239 | -2.742 | -1.617 |
| C8 | 1.483 | -0.174 | -1.566 |
| C9 | 3.944 | 0.155 | -2.437 |
| C10 | 5.087 | 2.516 | -2.375 |
| C11 | 3.756 | 4.582 | -1.430 |
| C12 | 4.920 | 7.029 | -1.360 |
| N13 | 5.856 | 9.007 | -1.306 |
| C14 | 1.287 | 4.273 | -0.545 |
| C15 | 0.170 | 1.906 | -0.612 |
| H16 | -7.229 | 2.929 | 3.968 |
| H17 | -6.341 | -4.608 | 1.542 |
| H18 | -4.879 | -2.931 | -0.894 |
| H19 | -2.427 | -4.554 | 4.144 |
| H20 | 1.732 | -4.884 | 3.807 |
| H21 | -1.532 | -2.630 | -2.652 |
| H22 | 1.459 | -4.079 | -2.600 |
| H23 | 4.982 | -1.453 | -3.156 |
| H24 | 6.998 | 2.765 | -3.049 |
| H25 | 0.269 | 5.883 | 0.189 |
| H26 | -1.734 | 1.671 | 0.099 |

Bonds of each atom but hydrogen, with their lengths:
C1: C2 2.277, H16 2.007
C2: C1 2.277, C3 2.770
C3: C2 2.770, C4 2.841, H17 2.064, H18 2.059
C4: C3 2.841, C5 2.526, H19 2.050
C5: C4 2.526, O6 2.583, C7 2.829
O6: C5 2.583, H20 1.815
C7: C5 2.829, C8 2.854, H21 2.054, H22 2.060
C8: C7 2.854, C9 2.631, C15 2.638
C9: C8 2.631, C10 2.624, H23 2.045
C10: C9 2.624, C11 2.633, H24 2.042
C11: C10 2.633, C12 2.711, C14 2.641
C12: C11 2.711, N13 2.189
N13: C12 2.189
C14: C11 2.641, C15 2.618, H25 2.041
C15: C8 2.638, C14 2.618, H26 2.046

Double bond: C4=C5
Triple bonds: C1#C2, C12#N13
Aromatic bonds: C8:C9, C8:C15, C9:C10, C10:C11, C11:C14, C14:C15

SMILES: C#CC/C=C(/O)Cc1ccc(C#N)cc1

| atom | x (bohr) | y (bohr) | z (bohr) |
| --- | --- | --- | --- |
| C1 | 2.706 | 5.227 | 0.347 |
| C2 | 4.488 | 4.057 | -0.988 |
| C3 | 4.708 | 1.255 | -1.247 |
| S4 | 4.050 | 0.421 | -4.510 |
| O5 | 2.971 | 0.106 | 0.473 |
| C6 | 3.286 | -2.363 | 0.865 |
| O7 | 4.937 | -3.633 | -0.055 |
| C8 | 1.339 | -3.452 | 2.666 |
| O9 | -0.587 | -1.790 | 3.402 |
| C10 | -2.453 | -1.281 | 1.685 |
| C11 | -4.428 | 0.211 | 2.586 |
| C12 | -6.418 | 0.831 | 1.002 |
| C13 | -6.457 | -0.020 | -1.490 |
| C14 | -4.477 | -1.493 | -2.370 |
| C15 | -2.461 | -2.135 | -0.801 |
| H16 | 2.658 | 7.264 | 0.432 |
| H17 | 1.280 | 4.183 | 1.367 |
| H18 | 5.895 | 5.116 | -2.026 |
| H19 | 6.605 | 0.597 | -0.807 |
| H20 | 5.145 | -1.856 | -4.397 |
| H21 | 2.341 | -3.973 | 4.387 |
| H22 | 0.599 | -5.178 | 1.813 |
| H23 | -4.366 | 0.850 | 4.525 |
| H24 | -7.946 | 1.983 | 1.715 |
| H25 | -8.009 | 0.465 | -2.722 |
| H26 | -4.470 | -2.150 | -4.304 |
| H27 | -0.932 | -3.251 | -1.559 |

Bonds of each atom but hydrogen, with their lengths:
C1: C2 2.515, H16 2.039, H17 2.041
C2: C1 2.515, C3 2.823, H18 2.044
C3: C2 2.823, S4 3.432, O5 2.701, H19 2.056
S4: C3 3.432, H20 2.529
O5: C3 2.701, C6 2.520
C6: O5 2.520, O7 2.277, C8 2.867
O7: C6 2.277
C8: C6 2.867, O9 2.648, H21 2.058, H22 2.063
O9: C8 2.648, C10 2.586
C10: O9 2.586, C11 2.634, C15 2.629
C11: C10 2.634, C12 2.618, H23 2.043
C12: C11 2.618, C13 2.634, H24 2.042
C13: C12 2.634, C14 2.620, H25 2.040
C14: C13 2.620, C15 2.634, H26 2.043
C15: C10 2.629, C14 2.634, H27 2.039

Double bonds: C1=C2, C6=O7
Aromatic bonds: C10:C11, C10:C15, C11:C12, C12:C13, C13:C14, C14:C15

SMILES: C=C[C@H](S)OC(=O)COc1ccccc1

| atom | x (bohr) | y (bohr) | z (bohr) |
| --- | --- | --- | --- |
| O1 | 1.975 | 2.606 | 3.992 |
| C2 | -0.111 | 2.046 | 4.719 |
| O3 | -0.546 | 0.530 | 6.705 |
| C4 | -2.495 | 2.929 | 3.543 |
| N5 | -2.294 | 4.859 | 1.581 |
| C6 | -2.925 | 2.300 | 0.806 |
| C7 | -1.205 | 0.613 | -0.639 |
| C8 | -2.032 | -1.848 | -1.132 |
| C9 | -0.532 | -3.538 | -2.453 |
| C10 | 1.812 | -2.722 | -3.293 |
| N11 | 3.432 | -4.498 | -4.676 |
| O12 | 2.616 | -6.630 | -5.033 |
| O13 | 5.495 | -3.742 | -5.379 |
| C14 | 2.676 | -0.289 | -2.870 |
| C15 | 1.147 | 1.378 | -1.540 |
| H16 | 1.087 | 0.036 | 7.353 |
| H17 | -4.110 | 3.047 | 4.786 |
| H18 | -0.418 | 5.178 | 1.307 |
| H19 | -4.895 | 2.090 | 0.295 |
| H20 | -3.871 | -2.443 | -0.461 |
| H21 | -1.139 | -5.444 | -2.838 |
| H22 | 4.506 | 0.268 | -3.573 |
| H23 | 1.822 | 3.273 | -1.203 |

Bonds of each atom but hydrogen, with their lengths:
O1: C2 2.279
C2: O1 2.279, O3 2.536, C4 2.801
O3: C2 2.536, H16 1.825
C4: C2 2.801, N5 2.759, C6 2.841, H17 2.041
N5: C4 2.759, C6 2.747, H18 1.923
C6: C4 2.841, N5 2.747, C7 2.809, H19 2.046
C7: C6 2.809, C8 2.643, C15 2.632
C8: C7 2.643, C9 2.617, H20 2.046
C9: C8 2.617, C10 2.620, H21 2.037
C10: C9 2.620, N11 2.773, C14 2.616
N11: C10 2.773, O12 2.311, O13 2.307
O12: N11 2.311
O13: N11 2.307
C14: C10 2.616, C15 2.624, H22 2.038
C15: C7 2.632, C14 2.624, H23 2.040

Double bonds: O1=C2, N11=O12
Aromatic bonds: C7:C8, C7:C15, C8:C9, C9:C10, C10:C14, C14:C15

SMILES: O=C(O)[C@H]1N[C@H]1c1ccc([N+](=O)[O-])cc1

| atom | x (bohr) | y (bohr) | z (bohr) |
| --- | --- | --- | --- |
| O1 | 2.748 | -0.150 | 3.449 |
| C2 | 0.587 | 0.091 | 2.763 |
| C3 | -0.312 | -1.056 | 0.309 |
| O4 | 1.711 | -2.174 | -0.972 |
| C5 | -1.501 | 0.970 | -1.371 |
| O6 | 0.297 | 2.455 | -2.473 |
| F7 | -2.923 | -0.254 | -3.188 |
| H8 | -0.810 | 1.130 | 3.899 |
| H9 | -1.779 | -2.449 | 0.757 |
| H10 | 3.139 | -2.081 | 0.167 |
| H11 | -2.792 | 2.187 | -0.326 |
| H12 | 1.632 | 1.335 | -3.015 |

Bonds of each atom but hydrogen, with their lengths:
O1: C2 2.280
C2: O1 2.280, C3 2.854, H8 2.079
C3: C2 2.854, O4 2.643, C5 2.888, H9 2.072
O4: C3 2.643, H10 1.829
C5: C3 2.888, O6 2.579, F7 2.612, H11 2.059
O6: C5 2.579, H12 1.825
F7: C5 2.612

Double bond: O1=C2

SMILES: O=C[C@H](O)[C@@H](O)F